# Geometry and vibrations, calculated (isolated molecules, Å, at the energy minimum)

## N#Cc1ccc(C(F)(F)F)cc1O, C8H4F3NO

Vibrational wavenumbers, cm⁻¹: 7, 72, 118, 165, 182, 234, 286, 333, 353, 437, 440, 459, 496, 510, 548, 575, 605, 633, 680, 739, 748, 762, 841, 908, 939, 978, 1085, 1132, 1188, 1202, 1216, 1242, 1279, 1314, 1357, 1370, 1490, 1546, 1625, 1681, 2272, 3212, 3223, 3230, 3771
Zero-point energy: 67.9 kcal/mol
Entropy at 298.15 K (vibrations below 60 cm^-1 counted as 60): 429.8 J/(mol K)
Rotational constants (GHz): 2.001, 0.440, 0.385

17
N#Cc1ccc(C(F)(F)F)cc1O C8H4F3NO
C -0.2728 0.1812 1.0983
C -1.3559 0.2319 0.2265
H -0.4393 0.3382 2.1532
H 2.2115 -0.4347 -1.1398
C 0.9942 -0.0592 0.5938
F 3.3020 0.1904 0.9730
C 2.1501 -0.1579 1.5510
H 0.2791 -0.3432 -2.6980
C 1.2147 -0.2547 -0.7691
C 0.1400 -0.2024 -1.6367
H -3.2392 0.4883 0.0533
F 1.9802 0.6268 2.6174
O -2.5736 0.4714 0.7506
N -3.2622 0.1845 -2.6230
C -1.1452 0.0399 -1.1446
F 2.2985 -1.4097 2.0025
C -2.2822 0.1091 -2.0085

## C(=C/c1ncnc2c1CCSC2)/c1nnc[nH]1, C11H11N5S

Vibrational wavenumbers, cm⁻¹: 19, 64, 93, 98, 118, 162, 186, 234, 242, 271, 298, 364, 379, 438, 450, 509, 534, 590, 621, 627, 660, 672, 706, 721, 782, 798, 826, 831, 852, 857, 863, 881, 896, 979, 984, 989, 1004, 1014, 1024, 1043, 1070, 1140, 1149, 1171, 1200, 1214, 1224, 1239, 1247, 1264, 1322, 1334, 1343, 1358, 1368, 1397, 1440, 1453, 1458, 1472, 1478, 1486, 1519, 1554, 1582, 1607, 1676, 3029, 3040, 3046, 3075, 3120, 3128, 3179, 3180, 3214, 3278, 3374
Zero-point energy: 136.0 kcal/mol
Entropy at 298.15 K (vibrations below 60 cm^-1 counted as 60): 487.7 J/(mol K)
Rotational constants (GHz): 1.304, 0.201, 0.176

28
C(=C/c1ncnc2c1CCSC2)/c1nnc[nH]1 C11H11N5S
N 4.2007 -2.0148 0.8410
N 2.2144 -2.0419 1.7736
H 2.7127 -3.5399 3.2253
H -0.0816 2.4306 -1.5430
S -3.0709 2.8671 -1.3377
H 3.4948 -0.1985 -0.7507
N 4.2178 -2.9328 1.8537
C -1.9607 2.0249 -2.4769
C 0.1335 0.0719 0.1110
C -0.9277 0.7679 -0.5090
C -2.1725 0.6843 0.1176
C -3.4079 1.3936 -0.3660
N -0.0834 -0.6694 1.2110
H -3.9906 1.6841 0.5048
N -2.3740 -0.0582 1.2157
H 1.2466 -1.7529 1.9135
H -1.7128 2.7272 -3.2700
H -2.4967 1.1871 -2.9261
C -1.3219 -0.7023 1.6920
H 1.5756 0.8950 -1.2454
H -0.1236 0.9435 -2.4759
C -0.6956 1.5579 -1.7773
C 1.4820 0.1740 -0.4477
C 2.9870 -1.4879 0.8042
H -1.4828 -1.3128 2.5715
C 2.6333 -0.4702 -0.1539
C 3.0202 -2.9281 2.3964
H -4.0158 0.7006 -0.9518

## C(=C\c1ncnc2c1CCSC2)/c1nnc[nH]1, C11H11N5S

Vibrational wavenumbers, cm⁻¹: 29, 46, 57, 83, 98, 126, 193, 213, 227, 265, 299, 348, 360, 371, 430, 498, 519, 538, 575, 592, 617, 673, 688, 716, 722, 786, 796, 826, 836, 853, 883, 889, 908, 967, 987, 991, 1003, 1005, 1037, 1040, 1069, 1111, 1152, 1163, 1191, 1209, 1217, 1240, 1242, 1270, 1309, 1327, 1336, 1346, 1361, 1388, 1416, 1440, 1455, 1472, 1478, 1484, 1510, 1564, 1591, 1602, 1695, 3032, 3039, 3045, 3076, 3120, 3127, 3184, 3184, 3211, 3279, 3670
Zero-point energy: 135.4 kcal/mol
Entropy at 298.15 K (vibrations below 60 cm^-1 counted as 60): 503.6 J/(mol K)
Rotational constants (GHz): 1.005, 0.188, 0.160

28
C(=C\c1ncnc2c1CCSC2)/c1nnc[nH]1 C11H11N5S
H -1.5321 -2.3800 -2.8649
C 0.7036 -1.3394 -0.0269
C -0.2420 -0.4664 -0.5887
C 1.5599 -0.9002 1.1383
C -0.8832 -2.0738 -2.0546
N -0.7913 3.6773 0.8608
H -2.8801 5.9709 0.0587
S 3.2292 -3.0261 0.6421
H -3.1500 3.7625 -1.2360
H -2.0277 1.3773 -1.3247
C -1.3481 1.7294 -0.5593
H 0.9272 -0.4034 1.8769
N -1.2849 4.9523 1.0180
C 2.3079 -2.0291 1.8259
H 1.2541 -4.3697 0.4762
H 0.2746 1.2688 0.6673
H 1.6229 -2.6834 2.3680
C -2.2799 5.0875 0.1813
H 2.0861 -4.2150 -1.0649
C -1.5060 3.0828 -0.0683
N -1.0409 -0.8396 -1.6002
H 2.2812 -0.1579 0.7894
C 1.7652 -3.6651 -0.1835
N -2.4632 3.9425 -0.5268
C -0.3984 0.9045 -0.0953
C 0.7939 -2.6025 -0.6204
N -0.0027 -2.9749 -1.6283
H 3.0249 -1.6293 2.5399

## CC(=O)NCC(=O)C[C@H](O)N(C)C, C8H16N2O3

Vibrational wavenumbers, cm⁻¹: 20, 37, 47, 51, 68, 97, 108, 162, 181, 208, 227, 235, 280, 296, 319, 350, 429, 450, 456, 481, 506, 564, 605, 630, 641, 690, 823, 858, 904, 940, 991, 1013, 1054, 1062, 1062, 1072, 1100, 1108, 1122, 1189, 1193, 1198, 1229, 1263, 1268, 1293, 1334, 1357, 1388, 1396, 1413, 1438, 1446, 1447, 1481, 1484, 1485, 1492, 1498, 1507, 1513, 1528, 1548, 1739, 1760, 3001, 3007, 3022, 3030, 3049, 3057, 3060, 3086, 3094, 3100, 3124, 3130, 3146, 3149, 3632, 3786
Zero-point energy: 155.3 kcal/mol
Entropy at 298.15 K (vibrations below 60 cm^-1 counted as 60): 528.0 J/(mol K)
Rotational constants (GHz): 2.478, 0.263, 0.249

29
CC(=O)NCC(=O)C[C@H](O)N(C)C C8H16N2O3
H 0.3100 1.5316 -0.5014
H -2.5362 3.9473 -0.7268
H 2.3066 0.2225 0.7096
H 3.8431 -4.1639 2.1727
H 1.3033 -0.4662 1.9585
C -1.9084 3.1018 -1.0015
C 0.4234 -0.5005 0.0208
O 0.0854 -1.4331 -0.6833
N -2.4584 1.9037 -0.3806
H -1.1435 -0.4087 -2.0763
H -4.2466 0.8263 -0.3089
O -1.5547 0.4591 -2.0016
H -1.8721 3.0322 -2.0936
C 1.6270 -0.6071 0.9233
C -3.8445 1.7177 -0.7876
H 3.4075 -4.1221 0.4528
H -0.9062 3.3015 -0.6288
N 2.2709 -1.8745 0.7466
H 1.8543 -2.5122 0.0901
C -0.3107 0.8136 0.0403
C 3.3456 -2.2151 1.5002
H -4.4274 2.5763 -0.4587
H -3.9541 1.6116 -1.8722
O 3.8148 -1.4490 2.3250
H -2.2322 -0.1066 -0.1400
C -1.6854 0.7188 -0.6066
H 4.9693 -3.4854 1.0068
H -0.3961 1.1691 1.0685
C 3.9154 -3.5885 1.2527

## N#CC[C@H]1CC[C@H](Oc2ccccc2)C1=O, C13H13NO2

Vibrational wavenumbers, cm⁻¹: 19, 33, 56, 78, 93, 138, 192, 227, 233, 270, 301, 328, 364, 402, 419, 477, 513, 538, 588, 598, 619, 626, 700, 716, 760, 764, 829, 835, 854, 894, 902, 924, 958, 975, 978, 997, 1004, 1018, 1047, 1074, 1101, 1115, 1144, 1166, 1171, 1190, 1198, 1204, 1247, 1279, 1290, 1319, 1322, 1328, 1332, 1350, 1359, 1375, 1396, 1473, 1492, 1502, 1513, 1532, 1640, 1650, 1811, 2296, 2997, 3042, 3052, 3060, 3071, 3119, 3120, 3135, 3185, 3193, 3205, 3212, 3222
Zero-point energy: 146.9 kcal/mol
Entropy at 298.15 K (vibrations below 60 cm^-1 counted as 60): 496.4 J/(mol K)
Rotational constants (GHz): 1.130, 0.301, 0.266

29
N#CC[C@H]1CC[C@H](Oc2ccccc2)C1=O C13H13NO2
H -2.3294 1.2125 -2.1114
C 0.2643 0.3112 -0.6931
C -1.2457 0.4388 -0.4793
H 2.8246 -4.5154 0.9697
H 0.7574 0.8102 0.1513
H 2.2441 -3.8498 3.2891
H 0.1024 -0.4668 1.7767
H 1.5380 1.4225 -2.0717
C -1.9787 3.1046 0.6785
C -0.4750 2.2838 -1.8291
H -3.5108 1.9137 -0.0807
C 1.1642 -2.1044 2.6628
C -1.7498 1.6344 -1.2853
H -3.0991 3.3194 -1.0679
C 2.2412 -3.6235 1.1498
C 1.9176 -3.2502 2.4521
C 0.7297 -1.3251 1.5922
H -0.6385 2.8072 -2.7682
H 0.2400 0.4870 -2.8213
H 2.0732 -3.1218 -0.9413
C 1.0730 -1.7020 0.2994
N -1.3668 3.5425 1.5563
H -0.0881 3.0048 -1.1058
C -2.6857 2.5156 -0.4602
C 0.5028 1.1111 -1.9652
O -1.9364 -0.2852 0.1897
H 0.8930 -1.8111 3.6670
O 0.7132 -1.0110 -0.8297
C 1.8252 -2.8531 0.0754

## CC(=O)c1coc(O)c1, C6H6O3

Vibrational wavenumbers, cm⁻¹: 60, 107, 139, 159, 168, 323, 339, 419, 516, 553, 609, 641, 680, 727, 752, 803, 945, 959, 988, 1047, 1094, 1148, 1176, 1250, 1274, 1361, 1397, 1464, 1479, 1487, 1601, 1702, 1745, 3047, 3118, 3167, 3293, 3295, 3837
Zero-point energy: 69.9 kcal/mol
Entropy at 298.15 K (vibrations below 60 cm^-1 counted as 60): 385.1 J/(mol K)
Rotational constants (GHz): 4.437, 1.021, 0.834

15
CC(=O)c1coc(O)c1 C6H6O3
H 2.3594 0.2693 -1.4037
C 1.3780 -0.7850 0.1833
O -3.4934 -0.0268 0.4527
H 3.4470 -0.4844 -0.2158
O 1.5613 -1.8859 0.6629
H 0.2093 1.8065 -0.8375
C -1.1915 -0.8621 0.5411
C 0.0197 -0.2213 0.0999
H 2.5596 1.0040 0.1840
H -1.2883 -1.8316 0.9908
C -2.1707 0.0239 0.2645
C 2.5137 0.0531 -0.3467
H -3.8808 0.7926 0.1332
C -0.3353 0.9903 -0.4018
O -1.6880 1.1573 -0.3071